**Calculated conformers (isolated molecules, atoms numbered as in the SMILES, hydrogens last, from a machine-learned potential, ±0.4 kJ/mol)**

COC(=O)CC(=O)O[C@@H](C)CC(N)=O:

{"conformer": "1", "shape": "C1-O2-C3-O4 1°; O2-C3-C5-C6 -166°; C3-C5-C6-O7 92°; C5-C6-O8-C9 177°; C6-O8-C9-C10 155°; hydrogen bond N13-H···O4 2.02 Å", "energy_above_the_lowest_kj_per_mol": 0.00}
{"conformer": "2", "shape": "C1-O2-C3-O4 0°; O2-C3-C5-C6 -170°; C3-C5-C6-O7 105°; C5-C6-O8-C9 -180°; C6-O8-C9-C10 80°; hydrogen bond N13-H···O4 2.10 Å", "energy_above_the_lowest_kj_per_mol": 5.08}
{"conformer": "3", "shape": "C1-O2-C3-O4 -2°; O2-C3-C5-C6 -24°; C3-C5-C6-O7 114°; C5-C6-O8-C9 176°; C6-O8-C9-C10 131°; hydrogen bond N13-H···O7 2.12 Å", "energy_above_the_lowest_kj_per_mol": 7.29}
{"conformer": "4", "shape": "C1-O2-C3-O4 0°; O2-C3-C5-C6 180°; C3-C5-C6-O7 94°; C5-C6-O8-C9 174°; C6-O8-C9-C10 164°; hydrogen bond N13-H···O7 2.18 Å", "energy_above_the_lowest_kj_per_mol": 8.56}
{"conformer": "5", "shape": "C1-O2-C3-O4 -1°; O2-C3-C5-C6 -42°; C3-C5-C6-O7 119°; C5-C6-O8-C9 178°; C6-O8-C9-C10 164°; hydrogen bond N13-H···O7 2.22 Å", "energy_above_the_lowest_kj_per_mol": 10.79}

CC(=O)OC(=O)CC(=O)[SiH3]:

{"conformer": "1", "shape": "C1-C2-O4-C5 170°; C2-O4-C5-O6 146°; O4-C5-C7-C8 -150°; C5-C7-C8-O9 129°", "energy_above_the_lowest_kj_per_mol": 0.00}
{"conformer": "2", "shape": "C1-C2-O4-C5 -163°; C2-O4-C5-O6 -166°; O4-C5-C7-C8 51°; C5-C7-C8-O9 14°", "energy_above_the_lowest_kj_per_mol": 0.21}
{"conformer": "3", "shape": "C1-C2-O4-C5 -42°; C2-O4-C5-O6 -18°; O4-C5-C7-C8 -81°; C5-C7-C8-O9 -3°", "energy_above_the_lowest_kj_per_mol": 1.56}
{"conformer": "4", "shape": "C1-C2-O4-C5 -46°; C2-O4-C5-O6 -9°; O4-C5-C7-C8 -172°; C5-C7-C8-O9 131°", "energy_above_the_lowest_kj_per_mol": 1.95}
{"conformer": "5", "shape": "C1-C2-O4-C5 -171°; C2-O4-C5-O6 -142°; O4-C5-C7-C8 -100°; C5-C7-C8-O9 -180°", "energy_above_the_lowest_kj_per_mol": 2.44}

CC#CN(CO)C(=O)O:

{"conformer": "1", "shape": "C3-N4-C5-O6 -105°; N4-C5-O6-H15 -70°; C3-N4-C7-O8 173°; N4-C7-O9-H16 179°; hydrogen bond O6-H···O8 2.30 Å", "energy_above_the_lowest_kj_per_mol": 0.00}
{"conformer": "2", "shape": "C3-N4-C5-O6 102°; N4-C5-O6-H15 70°; C3-N4-C7-O8 -171°; N4-C7-O9-H16 -1°", "energy_above_the_lowest_kj_per_mol": 5.04}
{"conformer": "3", "shape": "C3-N4-C5-O6 99°; N4-C5-O6-H15 73°; C3-N4-C7-O8 6°; N4-C7-O9-H16 -179°", "energy_above_the_lowest_kj_per_mol": 9.90}
{"conformer": "4", "shape": "C3-N4-C5-O6 77°; N4-C5-O6-H15 -67°; C3-N4-C7-O8 7°; N4-C7-O9-H16 -179°", "energy_above_the_lowest_kj_per_mol": 11.36}